Enthalpies of homolysis, calculated (gas phase, 298.15 K, some bonds left out, machine-learned potential, ±0.6 kcal/mol)

C#Cc1cc(C2CC2)oc1F:

bond: radicals formed; enthalpy of homolysis (kcal/mol)
C-H: C#Cc1cc([C]2CC2)oc1F + hydrogen atom ([H]); 96.1
C-H: C#Cc1cc(C2[CH]C2)oc1F + hydrogen atom ([H]); 109.4
C-H: C#Cc1[c]c(C2CC2)oc1F + hydrogen atom ([H]); 120.8
C-C: C#Cc1c[c]oc1F + [CH]1CC1; 123.1
C-H: [C]#Cc1cc(C2CC2)oc1F + hydrogen atom ([H]); 127.7
C-F: C#Cc1[c]oc(C2CC2)c1 + fluorine atom ([F]); 130.5
C-C: [C]#C + Fc1[c]cc(C2CC2)o1; 147.8

N#Cc1ccc(CC(=O)C=C(O)C(F)(F)F)cc1:

C-C: [CH2]c1ccc(C#N)cc1 + O=[C]C=C(O)C(F)(F)F; 75.7
C-H: N#Cc1ccc([CH]C(=O)C=C(O)C(F)(F)F)cc1 + hydrogen atom ([H]); 82.7
O-H: N#Cc1ccc(CC(=O)C=C([O])C(F)(F)F)cc1 + hydrogen atom ([H]); 95.9
C-C: N#Cc1cc[c]cc1 + [CH2]C(=O)C=C(O)C(F)(F)F; 96.2
C-C: N#Cc1ccc(C[C]=O)cc1 + [CH]=C(O)C(F)(F)F; 107.5
C-H: N#Cc1c[c]c(CC(=O)C=C(O)C(F)(F)F)cc1 + hydrogen atom ([H]); 113.5
C-H: N#Cc1[c]cc(CC(=O)C=C(O)C(F)(F)F)cc1 + hydrogen atom ([H]); 114.7
C-F: N#Cc1ccc(CC(=O)C=C(O)[C](F)F)cc1 + fluorine atom ([F]); 116.0
C-H: N#Cc1ccc(CC(=O)[C]=C(O)C(F)(F)F)cc1 + hydrogen atom ([H]); 117.3
C-O: N#Cc1ccc(CC(=O)C=[C]C(F)(F)F)cc1 + hydroxyl radical ([OH]); 119.7
C-C: [C]#N + O=C(C=C(O)C(F)(F)F)Cc1cc[c]cc1; 133.3

Cc1ccc(C=C(O)C[N+](=O)[O-])cc1:

C-N: [CH2]C(O)=Cc1ccc(C)cc1 + O=[N+][O-]; 44.2
C-H: Cc1ccc(C=C(O)[CH][N+](=O)[O-])cc1 + hydrogen atom ([H]); 75.6
O-H: Cc1ccc(C=C([O])C[N+](=O)[O-])cc1 + hydrogen atom ([H]); 78.0
C-H: [CH2]c1ccc(C=C(O)C[N+](=O)[O-])cc1 + hydrogen atom ([H]); 88.1
C-C: Cc1ccc(C=[C]O)cc1 + [CH2][N+](=O)[O-]; 102.3
C-C: methyl radical ([CH3]) + O=[N+]([O-])CC(O)=Cc1cc[c]cc1; 103.6
C-H: Cc1ccc([C]=C(O)C[N+](=O)[O-])cc1 + hydrogen atom ([H]); 106.9
C-O: Cc1ccc(C=[C]C[N+](=O)[O-])cc1 + hydroxyl radical ([OH]); 111.2
C-H: Cc1[c]cc(C=C(O)C[N+](=O)[O-])cc1 + hydrogen atom ([H]); 112.4
C-H: Cc1c[c]c(C=C(O)C[N+](=O)[O-])cc1 + hydrogen atom ([H]); 112.6
C-C: Cc1cc[c]cc1 + [CH]=C(O)C[N+](=O)[O-]; 121.3

CCC(CO)NC(=O)c1ccccc1:

C-C: CC[CH]NC(=O)c1ccccc1 + [CH2]O; 81.8
C-C: ethyl radical ([CH2]C) + O=C(N[CH]CO)c1ccccc1; 82.5
C-C: methyl radical ([CH3]) + [CH2]C(CO)NC(=O)c1ccccc1; 90.4
C-H: CC[C](CO)NC(=O)c1ccccc1 + hydrogen atom ([H]); 91.9
C-H: CCC([CH]O)NC(=O)c1ccccc1 + hydrogen atom ([H]); 92.4
C-O: [CH2]C(CC)NC(=O)c1ccccc1 + hydroxyl radical ([OH]); 96.0
C-N: CCC([NH])CO + O=[C]c1ccccc1; 96.8
C-N: CC[CH]CO + [NH]C(=O)c1ccccc1; 96.9
C-H: C[CH]C(CO)NC(=O)c1ccccc1 + hydrogen atom ([H]); 99.6
C-H: [CH2]CC(CO)NC(=O)c1ccccc1 + hydrogen atom ([H]); 100.8
C-C: CCC(CO)N[C]=O + phenyl radical ([c]1ccccc1); 101.3
N-H: CCC(CO)[N]C(=O)c1ccccc1 + hydrogen atom ([H]); 104.8
O-H: CCC(C[O])NC(=O)c1ccccc1 + hydrogen atom ([H]); 105.6
C-H: CCC(CO)NC(=O)c1[c]cccc1 + hydrogen atom ([H]); 110.5
C-H: CCC(CO)NC(=O)c1cc[c]cc1 + hydrogen atom ([H]); 112.9
C-H: CCC(CO)NC(=O)c1c[c]ccc1 + hydrogen atom ([H]); 113.1

CC(=O)Nc1ccc(C(=O)O)cc1:

C-N: acetyl radical (C[C]=O) + [NH]c1ccc(C(=O)O)cc1; 83.7
C-C: methyl radical ([CH3]) + O=[C]Nc1ccc(C(=O)O)cc1; 88.3
N-H: CC(=O)[N]c1ccc(C(=O)O)cc1 + hydrogen atom ([H]); 97.6
C-H: [CH2]C(=O)Nc1ccc(C(=O)O)cc1 + hydrogen atom ([H]); 97.9
C-C: CC(=O)Nc1cc[c]cc1 + O=[C]O; 108.5
O-H: CC(=O)Nc1ccc(C([O])=O)cc1 + hydrogen atom ([H]); 109.4
C-O: CC(=O)Nc1ccc([C]=O)cc1 + hydroxyl radical ([OH]); 109.5
C-N: CC([NH])=O + O=C(O)c1cc[c]cc1; 110.5
C-H: CC(=O)Nc1[c]cc(C(=O)O)cc1 + hydrogen atom ([H]); 113.4
C-H: CC(=O)Nc1c[c]c(C(=O)O)cc1 + hydrogen atom ([H]); 113.7

CC(C)c1ccc2nc([N+](=O)[O-])[nH]c2c1:

C-N: CC(C)c1ccc2n[c][nH]c2c1 + O=[N+][O-]; 72.3
C-C: methyl radical ([CH3]) + C[CH]c1ccc2nc([N+](=O)[O-])[nH]c2c1; 75.5
C-H: C[C](C)c1ccc2nc([N+](=O)[O-])[nH]c2c1 + hydrogen atom ([H]); 86.0
N-H: CC(C)c1ccc2c(c1)[N]C([N+](=O)[O-])=N2 + hydrogen atom ([H]); 101.4
C-C: isopropyl radical (C[CH]C) + O=[N+]([O-])c1nc2cc[c]cc2[nH]1; 101.6
C-H: [CH2]C(C)c1ccc2nc([N+](=O)[O-])[nH]c2c1 + hydrogen atom ([H]); 101.6
C-H: CC(C)c1[c]cc2nc([N+](=O)[O-])[nH]c2c1 + hydrogen atom ([H]); 112.6
C-H: CC(C)c1[c]c2[nH]c([N+](=O)[O-])nc2cc1 + hydrogen atom ([H]); 113.9
C-H: CC(C)c1c[c]c2nc([N+](=O)[O-])[nH]c2c1 + hydrogen atom ([H]); 115.0

C=C(C=COc1ccccc1)c1ccncc1:

C-O: C=C(C=C[O])c1ccncc1 + phenyl radical ([c]1ccccc1); 71.8
C-O: [CH]=CC(=C)c1ccncc1 + phenoxy radical ([O]c1ccccc1); 80.2
C-H: C=C([C]=COc1ccccc1)c1ccncc1 + hydrogen atom ([H]); 103.9
C-C: C=[C]C=COc1ccccc1 + [c]1ccncc1; 104.7
C-H: C=C(C=COc1ccccc1)c1c[c]ncc1 + hydrogen atom ([H]); 107.2
C-H: C=C(C=[C]Oc1ccccc1)c1ccncc1 + hydrogen atom ([H]); 108.5
C-C: C=[C]c1ccncc1 + [CH]=COc1ccccc1; 110.6
C-H: C=C(C=COc1c[c]ccc1)c1ccncc1 + hydrogen atom ([H]); 112.7
C-H: C=C(C=COc1[c]cccc1)c1ccncc1 + hydrogen atom ([H]); 112.9
C-H: [CH]=C(C=COc1ccccc1)c1ccncc1 + hydrogen atom ([H]); 113.0
C-H: C=C(C=COc1ccccc1)c1[c]cncc1 + hydrogen atom ([H]); 113.0
C-H: C=C(C=COc1cc[c]cc1)c1ccncc1 + hydrogen atom ([H]); 113.6